Torsional energies, computed (gas phase, the rest relaxed at each angle, atoms numbered as in the SMILES, hydrogens last, ±0.4 kJ/mol):

O=C1C=C(C(F)F)C(=O)O1:

C3-C4-C5-F6 angle (degrees)	torsional energy (kJ/mol)
0	0
30	1
60	3
90	1
120	1
150	8
180	16
210	8
240	1
270	1
300	3
330	1

CC(C)(C)c1cccnc1CCl:

N9-C10-C11-Cl12 angle (degrees)	torsional energy (kJ/mol)
0	19
30	12
60	4
90	1
120	8
150	28
180	41
210	28
240	8
270	1
300	4
330	12